Electron affinities of radicals, computed (gas phase, 298.15 K, from a machine-learned potential, ±0.5 kcal/mol)

| radical | anion | electron affinity (kcal/mol) |
| --- | --- | --- |
| [C]#Cc1cc(C(=O)OC)n[nH]1 | [C-]#Cc1cc(C(=O)OC)n[nH]1 | 83.7 |
| C#CC1=CC(C(=O)OC)=N[N]1 | C#Cc1cc(C(=O)OC)n[n-]1 | 84.0 |